Conformers (calculated, isolated molecules, atoms numbered as in the SMILES, hydrogens last, from a machine-learned potential, ±0.1 kcal/mol)

C#CC/C=C(\Oc1ccccc1)C1CC1:

conformer: shape | relative energy (kcal/mol)
- 1: C2-C3-C4-C5 -120°; C4-C5-O6-C7 84°; C5-O6-C7-C8 -6°; C4-C5-C13-C14 -149° | 0.00
- 2: C2-C3-C4-C5 118°; C4-C5-O6-C7 -101°; C5-O6-C7-C8 -152°; C4-C5-C13-C14 22° | 1.44
- 3: C2-C3-C4-C5 117°; C4-C5-O6-C7 -108°; C5-O6-C7-C8 36°; C4-C5-C13-C14 87° | 1.47
- 4: C2-C3-C4-C5 121°; C4-C5-O6-C7 118°; C5-O6-C7-C8 -24°; C4-C5-C13-C14 93° | 1.61

C(=C(C1CC1)C1CC1)c1ccncc1:

- 1: C1-C2-C3-C4 -24°; C1-C2-C6-C7 -42°; C2-C1-C9-C10 -37° | 0.00
- 2: C1-C2-C3-C4 -10°; C1-C2-C6-C7 120°; C2-C1-C9-C10 -144° | 0.78
- 3: C1-C2-C3-C4 -44°; C1-C2-C6-C7 -41°; C2-C1-C9-C10 -37° | 0.89
- 4: C1-C2-C3-C4 -54°; C1-C2-C6-C7 117°; C2-C1-C9-C10 35° | 0.90

C(=C(/Cc1ccccc1)C1CC1)/c1ccncc1:

- 1: C1-C2-C3-C4 108°; C2-C3-C4-C5 150°; C1-C2-C10-C11 22°; C2-C1-C13-C14 143° | 0.00
- 2: C1-C2-C3-C4 121°; C2-C3-C4-C5 110°; C1-C2-C10-C11 29°; C2-C1-C13-C14 -135° | 0.43
- 3: C1-C2-C3-C4 118°; C2-C3-C4-C5 112°; C1-C2-C10-C11 28°; C2-C1-C13-C14 49° | 0.43
- 4: C1-C2-C3-C4 114°; C2-C3-C4-C5 109°; C1-C2-C10-C11 98°; C2-C1-C13-C14 51° | 0.46
- 5: C1-C2-C3-C4 -107°; C2-C3-C4-C5 72°; C1-C2-C10-C11 90°; C2-C1-C13-C14 126° | 0.84

C(=C(\Cc1ccccc1)C1CC1)/c1ccncc1:

- 1: C1-C2-C3-C4 118°; C2-C3-C4-C5 -72°; C1-C2-C10-C11 116°; C2-C1-C13-C14 37° | 0.00
- 2: C1-C2-C3-C4 118°; C2-C3-C4-C5 114°; C1-C2-C10-C11 116°; C2-C1-C13-C14 35° | 0.02
- 3: C1-C2-C3-C4 109°; C2-C3-C4-C5 114°; C1-C2-C10-C11 -110°; C2-C1-C13-C14 144° | 0.86

C(=C(\Oc1ccccc1)C1CC1)/[C@@H]1CO1:

- 1: C1-C2-O3-C4 -135°; C2-O3-C4-C5 -146°; C1-C2-C10-C11 -127°; C2-C1-C13-C14 -159° | 0.00
- 2: C1-C2-O3-C4 4°; C2-O3-C4-C5 -100°; C1-C2-C10-C11 54°; C2-C1-C13-C14 -156° | 0.18
- 3: C1-C2-O3-C4 131°; C2-O3-C4-C5 149°; C1-C2-C10-C11 63°; C2-C1-C13-C14 -152° | 0.20
- 4: C1-C2-O3-C4 131°; C2-O3-C4-C5 151°; C1-C2-C10-C11 69°; C2-C1-C13-C14 118° | 1.93
- 5: C1-C2-O3-C4 -135°; C2-O3-C4-C5 37°; C1-C2-C10-C11 -123°; C2-C1-C13-C14 -52° | 2.15

C(=C(\Oc1ccccc1)C1CC1)/c1ccco1:

- 1: C1-C2-O3-C4 -85°; C2-O3-C4-C5 -1°; C1-C2-C10-C11 -139°; C2-C1-C13-C14 -179° | 0.00
- 2: C1-C2-O3-C4 65°; C2-O3-C4-C5 22°; C1-C2-C10-C11 147°; C2-C1-C13-C14 179° | 0.05
- 3: C1-C2-O3-C4 128°; C2-O3-C4-C5 156°; C1-C2-C10-C11 146°; C2-C1-C13-C14 5° | 0.76
- 4: C1-C2-O3-C4 74°; C2-O3-C4-C5 -172°; C1-C2-C10-C11 149°; C2-C1-C13-C14 31° | 0.99